# Geometry (computed, gas phase, Å, at the energy minimum)

24
C7H13NO2S
H 0.771 1.964 1.972
H 2.128 -1.166 -0.072
C 0.233 1.096 -1.174
C 0.736 1.163 1.235
H 0.103 1.755 -2.025
N 0.711 1.755 -0.076
H 2.621 2.641 -0.300
S -1.317 -2.429 -0.267
C 1.560 2.907 -0.281
H 1.591 0.498 1.401
O -1.884 -2.652 -1.566
H -2.050 -1.259 1.643
H -0.692 -0.408 -2.255
H 1.309 3.378 -1.229
C 0.071 -1.337 -0.466
C 1.219 -1.722 0.105
O -0.930 -3.544 0.549
H 1.401 3.629 0.520
H -3.368 -2.060 0.741
H -0.170 0.582 1.389
H 1.255 -2.610 0.719
H -2.670 -0.537 0.117
C -2.467 -1.456 0.659
C -0.162 -0.190 -1.337
SMILES: C=C(/C=C\N(C)C)S(C)(=O)=O

45
C15H21BF2N2O3S
H 0.602 4.029 -2.558
H -0.525 -1.747 0.536
H -1.991 -1.993 -1.547
H 1.672 -3.861 0.746
C -1.268 -0.227 -2.523
H -0.463 3.500 -1.235
N -0.474 2.451 0.924
H -1.566 4.094 1.505
O 1.166 1.273 5.682
H 2.383 -0.511 -0.883
C -0.032 -2.484 -2.306
C -0.928 3.296 1.862
C 0.077 3.181 -2.120
H 0.522 -2.328 -3.237
N -0.687 3.258 3.158
C 0.118 2.247 3.588
H -1.886 -2.133 -3.287
B 0.377 2.237 5.144
C 0.307 1.475 1.353
C 0.642 1.328 2.708
H 1.284 0.524 3.035
H -0.600 2.771 -2.866
H 1.784 -2.686 -1.247
H 0.381 -3.438 2.001
C -0.294 -3.972 -2.232
C -1.365 -1.747 -2.411
O -0.199 3.195 5.906
O 0.818 0.567 0.521
C 0.573 0.574 -0.913
H -0.713 3.779 5.334
H 1.256 1.370 6.633
H -0.558 0.057 -3.305
C -0.921 0.468 -1.207
F 0.878 -4.665 -2.228
S 1.386 2.019 -1.699
F -0.980 -4.383 -3.336
H -0.861 -4.275 -1.353
C 0.900 -2.052 -1.153
C 0.818 -3.258 1.029
H -1.363 1.457 -1.169
H -2.241 0.143 -2.847
C 0.330 -2.326 0.211
H 1.602 -0.501 -2.448
C 1.418 -0.620 -1.381
H -1.377 -0.086 -0.384
SMILES: C=C[C@@H]1C[C@@](Oc2cc(B(O)O)ncn2)(SC)CCC[C@@H]1C(F)F

39
C16H17N3O2S
C 2.488 -0.689 4.335
H -4.959 3.041 -0.052
H -1.998 -2.142 -0.886
C -0.324 -1.610 -2.943
C -2.000 -1.066 -1.059
N 1.640 -0.759 0.747
S -0.567 1.048 -2.203
H 1.416 -2.014 3.016
H 3.406 -0.336 -0.237
H 0.136 -1.152 -3.808
C -0.457 1.765 -0.549
H 3.900 2.242 3.393
C 2.877 0.892 2.081
C -0.750 -0.685 -1.831
C 2.188 -0.316 1.972
H -2.032 -0.552 -0.099
C -3.223 -0.748 -1.884
C 3.189 0.510 4.442
H 2.541 -1.793 -2.080
C -4.754 2.233 -0.733
C 3.374 1.301 3.315
C -3.949 0.520 -1.563
H -1.417 1.714 -0.040
N -3.842 1.240 -0.486
H 0.308 1.261 0.035
N -5.376 2.137 -1.873
O -4.843 0.980 -2.436
C 2.368 -0.680 -0.294
H 3.576 0.830 5.399
H 0.288 -2.400 -0.973
C 0.456 -1.579 -1.658
C 1.860 -1.051 -1.651
O -3.618 -1.451 -2.783
H -0.184 2.809 -0.690
H -0.966 -2.451 -3.156
H 2.333 -1.304 5.210
C 1.976 -1.094 3.110
H 3.000 1.519 1.208
H 1.936 -0.170 -2.295
SMILES: CS[C@@]1(CC(=O)c2ncno2)C[C@H]1C/C=N/c1ccccc1

17
C6H7NO3
O -0.350 -3.012 0.629
H -0.130 0.623 2.589
H -0.340 -0.980 -1.282
H 1.288 2.883 -2.904
O 0.497 0.756 -2.998
H -0.948 -1.958 2.331
C 0.627 1.408 -1.987
C 0.291 0.926 -0.659
C -0.433 -0.600 0.797
C -0.997 -1.905 1.242
O 1.103 2.668 -1.981
C 0.386 1.492 0.597
C -0.068 0.523 1.519
N -0.212 -0.338 -0.517
H -2.043 -1.993 0.951
H 0.580 -2.978 0.865
H 0.748 2.483 0.807
SMILES: O=C(O)c1ccc(CO)[nH]1

44
C12H23F2N5OS
N 1.155 -3.209 -0.776
H 1.381 0.081 -2.860
H -2.166 -3.288 1.126
S -2.321 -1.681 2.914
N 0.647 0.152 -0.437
H -0.081 2.067 1.109
C 0.846 -3.030 0.572
N 1.172 -0.671 0.316
O -1.293 -1.913 -0.963
H -3.085 -0.944 -1.380
C 1.475 1.102 -2.490
H 2.599 0.920 -0.606
H 1.578 2.489 1.461
F 0.017 -4.024 1.073
H 1.239 -1.376 2.609
C -0.588 -2.055 3.227
H 0.343 -3.015 -1.346
H -3.274 -1.958 0.777
F 1.985 -3.173 1.301
C 1.593 1.131 -0.970
H 2.381 1.539 -2.919
H 1.092 4.888 0.852
H 0.065 4.328 2.170
H -0.452 -3.137 3.193
C -1.229 -1.482 0.388
N 0.272 -1.320 2.313
H -1.598 -0.071 -1.859
H -0.992 2.346 -1.157
C 0.724 2.753 0.834
C 0.209 -1.652 0.904
H 0.411 2.466 -3.604
H 1.895 3.226 -0.901
H 1.521 -4.136 -0.939
H -0.378 -1.705 4.235
H -0.224 3.752 -1.893
C -2.299 -2.212 1.192
N 0.267 1.889 -2.790
H -2.129 -1.510 -2.760
C -2.072 -1.050 -1.778
H -0.587 4.456 0.541
C 1.089 2.536 -0.626
H -1.422 -0.409 0.444
C -0.067 2.711 -1.614
C 0.299 4.188 1.116
SMILES: CC[C@@H]1CNC[C@@H]1/N=N/[C@@]1(C(N)(F)F)NCSC[C@@H]1OC

44
C12H23F2N5OS
H -1.688 2.015 -0.426
N 0.020 -0.314 0.589
H -2.099 1.002 -1.657
H -1.863 -2.078 0.628
H 3.919 -0.298 0.736
C -1.849 -2.177 1.714
H -0.239 -0.255 -3.994
C -2.590 0.271 1.883
C -1.601 -0.811 2.336
H -1.063 -4.196 1.730
F 0.282 2.995 -1.469
H -0.467 1.326 3.556
H -2.332 2.245 2.461
C 2.403 0.536 -3.149
C -0.335 1.865 -1.889
H 0.577 -0.627 2.563
C -0.504 1.284 2.462
H 4.171 1.201 -0.182
H -0.751 -3.297 3.211
H -1.653 -0.905 3.424
O 2.734 -0.120 -0.884
H 0.107 -1.317 -1.285
H 1.933 1.268 -3.805
H 3.484 0.623 -3.243
H 0.175 -2.947 1.751
N 0.348 0.737 0.033
H -2.845 -2.511 2.013
H 2.737 1.027 0.854
F -0.332 1.904 -3.251
C 2.025 0.795 -1.697
C 3.421 0.496 0.187
N -1.846 1.547 1.918
C -0.813 -3.213 2.125
H -3.479 0.293 2.513
S 1.968 -1.133 -3.680
H -0.244 -1.941 -3.478
C -0.247 -0.150 2.033
H 2.303 1.819 -1.440
N -1.671 1.894 -1.438
C 0.200 -0.965 -3.299
H -2.916 0.064 0.860
C 0.505 0.636 -1.429
H 0.218 1.985 2.054
N -0.104 -0.572 -1.939
SMILES: CC[C@@H]1CNC[C@@H]1/N=N/[C@]1(C(N)(F)F)NCSC[C@@H]1OC